# Conformers (computed, gas phase, atoms numbered as in the SMILES, hydrogens last, ±0.1 kcal/mol)

## Cc1cccc(C(F)(F)[C@H](C)C(C)(C)C)c1[C@H](C)C1CCCCC1

conformer: shape, relative energy (kcal/mol)
1: C5-C6-C7-F8 127°; C6-C7-C10-C11 -178°; C7-C10-C12-C13 52°; C6-C16-C17-C18 -121°; C16-C17-C19-C20 -159°; C17 on C19 equatorial, 0.00
2: C5-C6-C7-F8 15°; C6-C7-C10-C11 -174°; C7-C10-C12-C13 173°; C6-C16-C17-C18 -108°; C16-C17-C19-C20 -35°; C17 on C19 axial, 2.25
3: C5-C6-C7-F8 -128°; C6-C7-C10-C11 -69°; C7-C10-C12-C13 168°; C6-C16-C17-C18 -101°; C16-C17-C19-C20 -170°, 3.48
4: C5-C6-C7-F8 43°; C6-C7-C10-C11 64°; C7-C10-C12-C13 -60°; C6-C16-C17-C18 -128°; C16-C17-C19-C20 -161°; C17 on C19 equatorial, 4.87
5: C5-C6-C7-F8 125°; C6-C7-C10-C11 -177°; C7-C10-C12-C13 -71°; C6-C16-C17-C18 -127°; C16-C17-C19-C20 -54°; C17 on C19 equatorial, 5.17

## C=CCN/C=C/C1CCC1

1: C1-C2-C3-N4 -120°; C2-C3-N4-C5 180°; C3-N4-C5-C6 12°; C5-C6-C7-C8 130°, 0.00
2: C1-C2-C3-N4 11°; C2-C3-N4-C5 178°; C3-N4-C5-C6 14°; C5-C6-C7-C8 -126°, 0.48
3: C1-C2-C3-N4 -127°; C2-C3-N4-C5 -71°; C3-N4-C5-C6 -13°; C5-C6-C7-C8 -131°, 0.75
4: C1-C2-C3-N4 -2°; C2-C3-N4-C5 -73°; C3-N4-C5-C6 -7°; C5-C6-C7-C8 -129°, 0.77
5: C1-C2-C3-N4 -119°; C2-C3-N4-C5 64°; C3-N4-C5-C6 -146°; C5-C6-C7-C8 125°, 1.89

## C=CCN/C=C\C1CCC1

1: C1-C2-C3-N4 1°; C2-C3-N4-C5 -74°; C3-N4-C5-C6 150°; C5-C6-C7-C8 112°, 0.00
2: C1-C2-C3-N4 2°; C2-C3-N4-C5 -75°; C3-N4-C5-C6 156°; C5-C6-C7-C8 172°, 0.13
3: C1-C2-C3-N4 123°; C2-C3-N4-C5 75°; C3-N4-C5-C6 -150°; C5-C6-C7-C8 -179°, 0.69
4: C1-C2-C3-N4 -122°; C2-C3-N4-C5 -170°; C3-N4-C5-C6 -154°; C5-C6-C7-C8 -177°, 0.70
5: C1-C2-C3-N4 7°; C2-C3-N4-C5 -168°; C3-N4-C5-C6 -152°; C5-C6-C7-C8 -66°, 1.00

## CC(=O)OCC(=C=O)OC(F)(F)F

1: C1-C2-O4-C5 -178°; C2-O4-C5-C6 72°; O4-C5-C6-C7 -94°; C5-C6-O9-C10 -99°; C6-O9-C10-F11 58°, 0.00
2: C1-C2-O4-C5 -178°; C2-O4-C5-C6 -179°; O4-C5-C6-C7 102°; C5-C6-O9-C10 -99°; C6-O9-C10-F11 177°, 1.85
3: C1-C2-O4-C5 180°; C2-O4-C5-C6 178°; O4-C5-C6-C7 102°; C5-C6-O9-C10 -98°; C6-O9-C10-F11 -63°, 1.88
4: C1-C2-O4-C5 177°; C2-O4-C5-C6 -101°; O4-C5-C6-C7 -104°; C5-C6-O9-C10 -105°; C6-O9-C10-F11 178°, 2.14
5: C1-C2-O4-C5 180°; C2-O4-C5-C6 -177°; O4-C5-C6-C7 -108°; C5-C6-O9-C10 -107°; C6-O9-C10-F11 179°, 2.20

## OCc1cnc(CO)cn1

1: H11-O1-C2-C3 13°; O1-C2-C3-C4 169°; N5-C6-C7-O8 -8°; C6-C7-O8-H17 9°; hydrogen bond O1-H···N10 2.03 Å; hydrogen bond O8-H···N5 2.02 Å, 0.00
2: H11-O1-C2-C3 179°; O1-C2-C3-C4 0°; N5-C6-C7-O8 -7°; C6-C7-O8-H17 8°; hydrogen bond O8-H···N5 2.01 Å, 0.98

## O=Cc1cc(CCO)n[nH]1

1: O1-C2-C3-C4 -180°; C4-C5-C6-C7 -157°; C5-C6-C7-O8 -68°; C6-C7-O8-H17 62°; hydrogen bond O8-H···N9 2.10 Å, 0.00
2: O1-C2-C3-C4 -180°; C4-C5-C6-C7 -87°; C5-C6-C7-O8 62°; C6-C7-O8-H17 -66°, 1.34
3: O1-C2-C3-C4 -180°; C4-C5-C6-C7 -65°; C5-C6-C7-O8 67°; C6-C7-O8-H17 -177°, 1.57
4: O1-C2-C3-C4 -180°; C4-C5-C6-C7 -97°; C5-C6-C7-O8 178°; C6-C7-O8-H17 67°, 2.28
5: O1-C2-C3-C4 0°; C4-C5-C6-C7 -152°; C5-C6-C7-O8 -68°; C6-C7-O8-H17 60°; hydrogen bond O8-H···N9 2.09 Å, 2.79